**Electron affinities of radicals (calculated, gas phase, 298.15 K, machine-learned potential, ±0.02 eV)**

radical	anion	electron affinity (eV)
COCC=CN(C)CC[NH]	COCC=CN(C)CC[NH-]	1.118
COCC=CN(C)[CH]S(C)=O	COCC=CN(C)[CH-]S(C)=O	1.771
[CH2]S(=O)CN(C)C=CCOC	[CH2-]S(=O)CN(C)C=CCOC	1.910
CSC=CN(C)C[CH]C#N	CSC=CN(C)C[CH-]C#N	2.068
COCN(C)C=CC([NH])=O	COCN(C)C=CC([NH-])=O	2.674